**Computed proton affinities (isolated molecules, 298.15 K, ±3 kJ/mol)**

**CC(C)C(=O)c1cccc2cnc(C(F)F)cc12**

ion formed: atom; proton affinity (kJ/mol)
- CC(C)C(=O)c1cccc2c[nH+]c(C(F)F)cc12: N; 935
- CC(C)C(=[OH+])c1cccc2cnc(C(F)F)cc12: O; 856

**CC(C)C(=O)n1cnnn1**

- CC(C)C(=O)n1c[nH+]nn1: N; 857
- CC(C)C(=O)n1cn[nH+]n1: N; 849
- CC(C)C(=O)n1cnn[nH+]1: N; 795
- CC(C)C(=[OH+])n1cnnn1: O; 764

**CC(C)C(C#N)OC(=O)c1nnn(C(=O)O)c1Cl**

- CC(C)C(C#N)OC(=O)c1[nH+]nn(C(=O)O)c1Cl: N; 849
- CC(C)C(C#N)OC(=[OH+])c1nnn(C(=O)O)c1Cl: O; 810
- CC(C)C(C#N)OC(=O)c1n[nH+]n(C(=O)O)c1Cl: N; 809
- CC(C)C(C#[NH+])OC(=O)c1nnn(C(=O)O)c1Cl: N; 795
- CC(C)C(C#N)OC(=O)c1nnn(C(O)=[OH+])c1Cl: O; 753
- CC(C)C(C#N)[OH+]C(=O)c1nnn(C(=O)O)c1Cl: O; 737
- CC(C)C(C#N)OC(=O)c1nnn(C(=O)[OH2+])c1Cl: O; 661